## Computed conformers (gas phase, atoms numbered as in the SMILES, hydrogens last, from a machine-learned potential, ±0.4 kJ/mol)

### C=C[C@H](N/C=C/S)NC(C)=O

{"conformer": "1", "shape": "C1-C2-C3-N4 -14°; C2-C3-N4-C5 -72°; C3-N4-C5-C6 -143°; C5-C6-S7-H19 112°; C2-C3-N8-C9 -170°", "delta_e_kj_per_mol": 0.00}
{"conformer": "2", "shape": "C1-C2-C3-N4 -123°; C2-C3-N4-C5 160°; C3-N4-C5-C6 11°; C5-C6-S7-H19 121°; C2-C3-N8-C9 -112°", "delta_e_kj_per_mol": 1.86}
{"conformer": "3", "shape": "C1-C2-C3-N4 -14°; C2-C3-N4-C5 -74°; C3-N4-C5-C6 -127°; C5-C6-S7-H19 3°; C2-C3-N8-C9 -173°", "delta_e_kj_per_mol": 6.60}
{"conformer": "4", "shape": "C1-C2-C3-N4 -13°; C2-C3-N4-C5 173°; C3-N4-C5-C6 -13°; C5-C6-S7-H19 5°; C2-C3-N8-C9 -118°", "delta_e_kj_per_mol": 9.04}
{"conformer": "5", "shape": "C1-C2-C3-N4 -132°; C2-C3-N4-C5 165°; C3-N4-C5-C6 -143°; C5-C6-S7-H19 -6°; C2-C3-N8-C9 -89°", "delta_e_kj_per_mol": 16.28}

### C=C[C@H](N/C=C\S)NC(C)=O

{"conformer": "1", "shape": "C1-C2-C3-N4 -9°; C2-C3-N4-C5 171°; C3-N4-C5-C6 152°; C5-C6-S7-H19 85°; C2-C3-N8-C9 -144°", "delta_e_kj_per_mol": 0.00}
{"conformer": "2", "shape": "C1-C2-C3-N4 139°; C2-C3-N4-C5 172°; C3-N4-C5-C6 152°; C5-C6-S7-H19 83°; C2-C3-N8-C9 -143°", "delta_e_kj_per_mol": 0.41}
{"conformer": "3", "shape": "C1-C2-C3-N4 145°; C2-C3-N4-C5 -69°; C3-N4-C5-C6 -130°; C5-C6-S7-H19 37°; C2-C3-N8-C9 -177°", "delta_e_kj_per_mol": 2.49}
{"conformer": "4", "shape": "C1-C2-C3-N4 -132°; C2-C3-N4-C5 165°; C3-N4-C5-C6 -154°; C5-C6-S7-H19 118°; C2-C3-N8-C9 -88°", "delta_e_kj_per_mol": 8.15}
{"conformer": "5", "shape": "C1-C2-C3-N4 -132°; C2-C3-N4-C5 166°; C3-N4-C5-C6 -155°; C5-C6-S7-H19 -85°; C2-C3-N8-C9 -88°", "delta_e_kj_per_mol": 8.20}

### C[C@H](Cl)C(=O)ONc1nnc[nH]1

{"conformer": "1", "shape": "C1-C2-C4-O5 37°; C2-C4-O6-N7 176°; C4-O6-N7-C8 86°; O6-N7-C8-N9 107°; hydrogen bond N12-H···O5 2.16 Å", "delta_e_kj_per_mol": 0.00}
{"conformer": "2", "shape": "C1-C2-C4-O5 26°; C2-C4-O6-N7 -170°; C4-O6-N7-C8 -87°; O6-N7-C8-N9 -106°; hydrogen bond N12-H···O5 2.15 Å", "delta_e_kj_per_mol": 0.40}
{"conformer": "3", "shape": "C1-C2-C4-O5 -117°; C2-C4-O6-N7 172°; C4-O6-N7-C8 88°; O6-N7-C8-N9 106°; hydrogen bond N12-H···O5 2.16 Å", "delta_e_kj_per_mol": 3.06}
{"conformer": "4", "shape": "C1-C2-C4-O5 29°; C2-C4-O6-N7 -176°; C4-O6-N7-C8 -128°; O6-N7-C8-N9 106°; hydrogen bond N7-H···O5 2.01 Å", "delta_e_kj_per_mol": 8.92}
{"conformer": "5", "shape": "C1-C2-C4-O5 -105°; C2-C4-O6-N7 -179°; C4-O6-N7-C8 -112°; O6-N7-C8-N9 133°; hydrogen bond N7-H···O5 2.04 Å", "delta_e_kj_per_mol": 11.29}

19
C[C@H](Cl)C(=O)ONc1nnc[nH]1 conformer 1, 0.00 kJ/mol
C -3.30 0.43 0.45
C -1.93 1.06 0.48
Cl -1.67 2.09 -0.96
C -0.83 0.01 0.45
O -0.88 -1.01 -0.18
O 0.20 0.42 1.20
N 1.26 -0.58 1.29
C 2.12 -0.47 0.19
N 3.34 0.00 0.23
N 3.87 -0.18 -1.03
C 2.94 -0.74 -1.76
N 1.82 -0.95 -1.04
H -4.06 1.20 0.40
H -3.39 -0.22 -0.42
H -3.45 -0.16 1.35
H -1.79 1.71 1.34
H 1.77 -0.25 2.10
H 3.04 -0.99 -2.81
H 0.93 -1.36 -1.29

19
C[C@H](Cl)C(=O)ONc1nnc[nH]1 conformer 2, 0.40 kJ/mol
C -2.94 -0.91 -0.52
C -2.12 0.26 -1.01
Cl -2.41 0.56 -2.75
C -0.63 -0.00 -0.87
O -0.12 -1.08 -0.86
O 0.01 1.17 -0.72
N 1.46 1.02 -0.82
C 2.00 0.71 0.44
N 2.68 1.52 1.20
N 3.13 0.77 2.27
C 2.68 -0.44 2.10
N 1.97 -0.54 0.95
H -4.00 -0.71 -0.68
H -2.66 -1.81 -1.06
H -2.76 -1.07 0.54
H -2.37 1.18 -0.50
H 1.74 1.98 -1.03
H 2.84 -1.27 2.78
H 1.50 -1.33 0.53

19
C[C@H](Cl)C(=O)ONc1nnc[nH]1 conformer 3, 3.06 kJ/mol
C -1.16 0.00 -2.53
C 0.06 0.87 -2.30
Cl 1.37 0.44 -3.44
C 0.58 0.78 -0.88
O 0.61 1.70 -0.12
O 0.92 -0.49 -0.59
N 1.60 -0.60 0.69
C 0.66 -0.75 1.73
N 0.41 -1.85 2.37
N -0.47 -1.53 3.38
C -0.72 -0.25 3.28
N -0.02 0.30 2.25
H -1.95 0.28 -1.83
H -0.92 -1.04 -2.39
H -1.53 0.15 -3.55
H -0.16 1.92 -2.47
H 2.07 -1.49 0.59
H -1.39 0.31 3.91
H 0.03 1.24 1.91

19
C[C@H](Cl)C(=O)ONc1nnc[nH]1 conformer 4, 8.92 kJ/mol
C 1.59 -0.58 3.01
C 1.23 0.48 2.00
Cl 1.09 2.09 2.78
C -0.11 0.20 1.35
O -1.03 -0.38 1.86
O -0.13 0.71 0.10
N -1.44 0.54 -0.53
C -1.21 -0.07 -1.76
N -1.45 -1.32 -2.08
N -1.16 -1.45 -3.42
C -0.74 -0.29 -3.85
N -0.76 0.62 -2.84
H 1.68 -1.55 2.52
H 0.81 -0.65 3.77
H 2.53 -0.33 3.49
H 1.99 0.59 1.23
H -1.93 -0.12 0.08
H -0.42 -0.07 -4.85
H -0.53 1.60 -2.87

### C[Si](C)(C)c1cnc(C(=O)[C@H]2CCCCN2)nn1

{"conformer": "1", "shape": "C1-Si2-C5-C6 1°; N7-C8-C9-O10 -3°; C8-C9-C11-C12 82°; C9 on C11 equatorial", "delta_e_kj_per_mol": 0.00}
{"conformer": "2", "shape": "C1-Si2-C5-C6 -125°; N7-C8-C9-O10 175°; C8-C9-C11-C12 83°; C9 on C11 equatorial", "delta_e_kj_per_mol": 5.38}
{"conformer": "3", "shape": "C1-Si2-C5-C6 -123°; N7-C8-C9-O10 26°; C8-C9-C11-C12 58°", "delta_e_kj_per_mol": 18.75}
{"conformer": "4", "shape": "C1-Si2-C5-C6 -62°; N7-C8-C9-O10 31°; C8-C9-C11-C12 61°", "delta_e_kj_per_mol": 24.42}

### CSCN(C)C(=O)CO

{"conformer": "1", "shape": "C1-S2-C3-N4 -68°; S2-C3-N4-C5 -74°; C3-N4-C6-O7 -1°; N4-C6-C8-O9 -179°; C6-C8-O9-H20 0°; hydrogen bond O9-H···O7 1.93 Å", "delta_e_kj_per_mol": 0.00}
{"conformer": "2", "shape": "C1-S2-C3-N4 -67°; S2-C3-N4-C5 -66°; C3-N4-C6-O7 4°; N4-C6-C8-O9 180°; C6-C8-O9-H20 1°; hydrogen bond O9-H···O7 1.94 Å", "delta_e_kj_per_mol": 0.26}
{"conformer": "3", "shape": "C1-S2-C3-N4 -64°; S2-C3-N4-C5 -64°; C3-N4-C6-O7 -175°; N4-C6-C8-O9 179°; C6-C8-O9-H20 0°; hydrogen bond O9-H···O7 1.93 Å", "delta_e_kj_per_mol": 4.33}
{"conformer": "4", "shape": "C1-S2-C3-N4 76°; S2-C3-N4-C5 -85°; C3-N4-C6-O7 -171°; N4-C6-C8-O9 178°; C6-C8-O9-H20 1°; hydrogen bond O9-H···O7 1.96 Å", "delta_e_kj_per_mol": 10.18}
{"conformer": "5", "shape": "C1-S2-C3-N4 176°; S2-C3-N4-C5 -78°; C3-N4-C6-O7 -174°; N4-C6-C8-O9 -179°; C6-C8-O9-H20 -2°; hydrogen bond O9-H···O7 1.95 Å", "delta_e_kj_per_mol": 11.36}

### C#CC[C@H](O)[C@H](O)c1ccncc1

{"conformer": "1", "shape": "C2-C3-C4-O5 -54°; C3-C4-O5-H18 47°; C3-C4-C6-O7 64°; C4-C6-O7-H20 48°; C4-C6-C8-C9 -69°; hydrogen bond O7-H···O5 2.20 Å", "delta_e_kj_per_mol": 0.00}
{"conformer": "2", "shape": "C2-C3-C4-O5 -177°; C3-C4-O5-H18 -177°; C3-C4-C6-O7 176°; C4-C6-O7-H20 -176°; C4-C6-C8-C9 -97°", "delta_e_kj_per_mol": 5.65}
{"conformer": "3", "shape": "C2-C3-C4-O5 -176°; C3-C4-O5-H18 -62°; C3-C4-C6-O7 -177°; C4-C6-O7-H20 -35°; C4-C6-C8-C9 91°; hydrogen bond O7-H···O5 2.22 Å", "delta_e_kj_per_mol": 8.31}
{"conformer": "4", "shape": "C2-C3-C4-O5 -58°; C3-C4-O5-H18 53°; C3-C4-C6-O7 -55°; C4-C6-O7-H20 -174°; C4-C6-C8-C9 -93°", "delta_e_kj_per_mol": 9.86}
{"conformer": "5", "shape": "C2-C3-C4-O5 -61°; C3-C4-O5-H18 58°; C3-C4-C6-O7 178°; C4-C6-O7-H20 -40°; C4-C6-C8-C9 -100°; hydrogen bond O7-H···O5 2.15 Å", "delta_e_kj_per_mol": 10.48}